**Calculated conformers of COC[N@@]1C[C@H]1O (gas phase, atoms numbered as in the SMILES, hydrogens last, machine-learned potential, ±0.1 kcal/mol)**

conformer,shape,relative energy (kcal/mol)
1,C1-O2-C3-N4 177°; O2-C3-N4-C5 -27°; C5-C6-O7-H16 37°; hydrogen bond O7-H···O2 1.93 Å,0.00
2,C1-O2-C3-N4 -69°; O2-C3-N4-C5 -144°; C5-C6-O7-H16 137°,0.34
3,C1-O2-C3-N4 67°; O2-C3-N4-C5 89°; C5-C6-O7-H16 162°,2.21
4,C1-O2-C3-N4 70°; O2-C3-N4-C5 -173°; C5-C6-O7-H16 159°,2.75
5,C1-O2-C3-N4 67°; O2-C3-N4-C5 91°; C5-C6-O7-H16 -79°,3.05